# Vibrations of O=C=NCC1CC1, C5H7NO, computed (isolated molecules, harmonic)

Frequencies (harmonic, cm-1): 40, 67, 160, 251, 349, 466, 595, 668, 777, 811, 850, 897, 918, 968, 1026, 1054, 1082, 1140, 1188, 1201, 1227, 1296, 1360, 1432, 1455, 1476, 1515, 1523, 2315, 3048, 3106, 3145, 3151, 3172, 3234, 3246
Zero-point energy: 71.8 kcal/mol
Entropy at 298.15 K (vibrations below 60 cm^-1 counted as 60): 353.2 J/(mol K)
Rotational constants (GHz): 6.018, 1.645, 1.369